# Calculated enthalpies of homolysis (isolated molecules, 298.15 K, ±0.5 kcal/mol)

## COC(=S)CCC(=O)O

bond: radicals formed; enthalpy of homolysis (kcal/mol)
- O-H: COC(=S)CCC([O])=O + hydrogen atom, [H]; 110.2
- C-O: COC(=S)CC[C]=O + hydroxyl radical, [OH]; 108.8
- C-H: [CH2]OC(=S)CCC(=O)O + hydrogen atom, [H]; 99.5
- C-H: COC(=S)C[CH]C(=O)O + hydrogen atom, [H]; 95.2
- C-O: methoxy radical, C[O] + O=C(O)CC[C]=S; 94.9
- C-C: [CH2]CC(=S)OC + O=[C]O; 93.2
- C-C: CO[C]=S + [CH2]CC(=O)O; 89.4
- C-H: COC(=S)[CH]CC(=O)O + hydrogen atom, [H]; 89.1
- C-C: [CH2]C(=S)OC + [CH2]C(=O)O; 75.2
- C-O: methyl radical, [CH3] + [O]C(=S)CCC(=O)O; 61.9

## COC(=S)CCC(C)=O

- C-H: [CH2]OC(=S)CCC(C)=O + hydrogen atom, [H]; 99.6
- C-H: [CH2]C(=O)CCC(=S)OC + hydrogen atom, [H]; 96.8
- C-O: methoxy radical, C[O] + CC(=O)CC[C]=S; 96.4
- C-H: COC(=S)C[CH]C(C)=O + hydrogen atom, [H]; 93.8
- C-C: CO[C]=S + [CH2]CC(C)=O; 91.5
- C-H: COC(=S)[CH]CC(C)=O + hydrogen atom, [H]; 90.3
- C-C: [CH2]CC(=S)OC + acetyl radical, C[C]=O; 86.1
- C-C: COC(=S)CC[C]=O + methyl radical, [CH3]; 86.1
- C-C: [CH2]C(=S)OC + [CH2]C(C)=O; 75.4
- C-O: methyl radical, [CH3] + CC(=O)CCC([O])=S; 63.3

## COC(=S)CCO

- O-H: COC(=S)CC[O] + hydrogen atom, [H]; 107.7
- C-H: [CH2]OC(=S)CCO + hydrogen atom, [H]; 99.6
- C-O: [CH2]CC(=S)OC + hydroxyl radical, [OH]; 97.0
- C-H: COC(=S)C[CH]O + hydrogen atom, [H]; 96.7
- C-O: methoxy radical, C[O] + OCC[C]=S; 96.2
- C-C: CO[C]=S + [CH2]CO; 92.2
- C-H: COC(=S)[CH]CO + hydrogen atom, [H]; 90.8
- C-C: [CH2]C(=S)OC + [CH2]O; 78.4
- C-O: methyl radical, [CH3] + [O]C(=S)CCO; 63.5